# Deprotonation enthalpies (computed, isolated molecules, 298.15 K, ±0.5 kcal/mol)

## CSc1nc(C(C)=O)cs1

ion formed              atom  deprotonation enthalpy (kcal/mol)
[CH2-]C(=O)c1csc(SC)n1  C     360.1

## CSc1nc(C(N)=O)cs1

ion formed             atom  deprotonation enthalpy (kcal/mol)
CSc1nc(C([NH-])=O)cs1  N     357.8